**Calculated tautomers (isolated molecules, 298.15 K, ±0.7 kcal/mol)**

{"tautomer_a": "C=C(O)Nc1cccc2ccc(C#N)cc12", "tautomer_b": "CC(=O)Nc1cccc2ccc(C#N)cc12", "delta_h_a_to_b_kcal_per_mol": -22.6, "delta_g_a_to_b_kcal_per_mol": -23.4}
{"tautomer_a": "CC(O)=Nc1cccc2ccc(C#N)cc12", "tautomer_b": "CC(=O)Nc1cccc2ccc(C#N)cc12", "delta_h_a_to_b_kcal_per_mol": -7.3, "delta_g_a_to_b_kcal_per_mol": -8.0}
{"tautomer_a": "C=C(O)C1C=CC2=CC=CC(=NC(C)=O)C2=C1", "tautomer_b": "CC(=O)Nc1cccc2ccc(C(C)=O)cc12", "delta_h_a_to_b_kcal_per_mol": -58.0, "delta_g_a_to_b_kcal_per_mol": -57.9}
{"tautomer_a": "CC(=O)N=C1C=CCc2ccc(C(C)=O)cc21", "tautomer_b": "CC(=O)Nc1cccc2ccc(C(C)=O)cc12", "delta_h_a_to_b_kcal_per_mol": -21.3, "delta_g_a_to_b_kcal_per_mol": -20.9}
{"tautomer_a": "CC(=O)N=C1C=CC=c2ccc(=C(C)O)cc21", "tautomer_b": "CC(=O)Nc1cccc2ccc(C(C)=O)cc12", "delta_h_a_to_b_kcal_per_mol": -41.5, "delta_g_a_to_b_kcal_per_mol": -41.3}
{"tautomer_a": "C=C(O)N=C1C=CCc2ccc(C(=C)O)cc21", "tautomer_b": "CC(=O)Nc1cccc2ccc(C(C)=O)cc12", "delta_h_a_to_b_kcal_per_mol": -50.6, "delta_g_a_to_b_kcal_per_mol": -51.5}
{"tautomer_a": "CC(O)=Nc1cccc2ccc(C(C)C)cc12", "tautomer_b": "CC(=O)Nc1cccc2ccc(C(C)C)cc12", "delta_h_a_to_b_kcal_per_mol": -8.3, "delta_g_a_to_b_kcal_per_mol": -9.0}
{"tautomer_a": "C=C(O)Nc1cccc2ccc(C(C)C)cc12", "tautomer_b": "CC(=O)Nc1cccc2ccc(C(C)C)cc12", "delta_h_a_to_b_kcal_per_mol": -23.4, "delta_g_a_to_b_kcal_per_mol": -24.2}
{"tautomer_a": "CC(O)=Nc1cccc2ccc(C(F)(F)F)cc12", "tautomer_b": "CC(=O)Nc1cccc2ccc(C(F)(F)F)cc12", "delta_h_a_to_b_kcal_per_mol": -7.7, "delta_g_a_to_b_kcal_per_mol": -8.2}
{"tautomer_a": "C=C(O)Nc1cccc2ccc(C(F)(F)F)cc12", "tautomer_b": "CC(=O)Nc1cccc2ccc(C(F)(F)F)cc12", "delta_h_a_to_b_kcal_per_mol": -22.8, "delta_g_a_to_b_kcal_per_mol": -23.6}
{"tautomer_a": "CC(=O)N=C1C=CC=c2ccc(=C(N)O)cc21", "tautomer_b": "CC(=O)Nc1cccc2ccc(C(N)=O)cc12", "delta_h_a_to_b_kcal_per_mol": -48.0, "delta_g_a_to_b_kcal_per_mol": -47.6}
{"tautomer_a": "CC(=O)N=C1C=CCc2ccc(C(=N)O)cc21", "tautomer_b": "CC(=O)Nc1cccc2ccc(C(N)=O)cc12", "delta_h_a_to_b_kcal_per_mol": -33.2, "delta_g_a_to_b_kcal_per_mol": -33.1}
{"tautomer_a": "CC(=O)Nc1cccc2ccc(C(=N)O)cc12", "tautomer_b": "CC(=O)Nc1cccc2ccc(C(N)=O)cc12", "delta_h_a_to_b_kcal_per_mol": -11.6, "delta_g_a_to_b_kcal_per_mol": -11.9}
{"tautomer_a": "C=C(O)N=C1C=CC=C2C=CC(C(=N)O)C=C21", "tautomer_b": "CC(=O)Nc1cccc2ccc(C(N)=O)cc12", "delta_h_a_to_b_kcal_per_mol": -73.7, "delta_g_a_to_b_kcal_per_mol": -74.5}
{"tautomer_a": "C=C(O)N=C1C=CCc2ccc(C=O)cc21", "tautomer_b": "CC(=O)Nc1cccc2ccc(C=O)cc12", "delta_h_a_to_b_kcal_per_mol": -38.0, "delta_g_a_to_b_kcal_per_mol": -38.5}
{"tautomer_a": "CC(=O)N=C1C=CC=C2C=CC(C=O)C=C21", "tautomer_b": "CC(=O)Nc1cccc2ccc(C=O)cc12", "delta_h_a_to_b_kcal_per_mol": -48.2, "delta_g_a_to_b_kcal_per_mol": -47.3}
{"tautomer_a": "C=C(O)N=C1C=CC=c2ccc(=CO)cc21", "tautomer_b": "CC(=O)Nc1cccc2ccc(C=O)cc12", "delta_h_a_to_b_kcal_per_mol": -56.2, "delta_g_a_to_b_kcal_per_mol": -57.1}
{"tautomer_a": "CC(O)=Nc1cccc2ccc(C=O)cc12", "tautomer_b": "CC(=O)Nc1cccc2ccc(C=O)cc12", "delta_h_a_to_b_kcal_per_mol": -8.0, "delta_g_a_to_b_kcal_per_mol": -8.7}
{"tautomer_a": "CC(O)=Nc1cccc2ccc(CN)cc12", "tautomer_b": "CC(=O)Nc1cccc2ccc(CN)cc12", "delta_h_a_to_b_kcal_per_mol": -8.8, "delta_g_a_to_b_kcal_per_mol": -9.4}
{"tautomer_a": "C=C(O)Nc1cccc2ccc(CN)cc12", "tautomer_b": "CC(=O)Nc1cccc2ccc(CN)cc12", "delta_h_a_to_b_kcal_per_mol": -23.4, "delta_g_a_to_b_kcal_per_mol": -24.0}
{"tautomer_a": "C=C(O)Nc1cccc2ccc(CO)cc12", "tautomer_b": "CC(=O)Nc1cccc2ccc(CO)cc12", "delta_h_a_to_b_kcal_per_mol": -22.7, "delta_g_a_to_b_kcal_per_mol": -23.6}
{"tautomer_a": "CC(O)=Nc1cccc2ccc(CO)cc12", "tautomer_b": "CC(=O)Nc1cccc2ccc(CO)cc12", "delta_h_a_to_b_kcal_per_mol": -8.3, "delta_g_a_to_b_kcal_per_mol": -9.1}
{"tautomer_a": "C=C(O)Nc1cccc2ccc(N(C)C)cc12", "tautomer_b": "CC(=O)Nc1cccc2ccc(N(C)C)cc12", "delta_h_a_to_b_kcal_per_mol": -22.8, "delta_g_a_to_b_kcal_per_mol": -23.6}
{"tautomer_a": "CC(O)=Nc1cccc2ccc(N(C)C)cc12", "tautomer_b": "CC(=O)Nc1cccc2ccc(N(C)C)cc12", "delta_h_a_to_b_kcal_per_mol": -8.2, "delta_g_a_to_b_kcal_per_mol": -8.7}
{"tautomer_a": "C=C(O)Nc1cccc2ccc(N)cc12", "tautomer_b": "CC(=O)Nc1cccc2ccc(N)cc12", "delta_h_a_to_b_kcal_per_mol": -22.7, "delta_g_a_to_b_kcal_per_mol": -23.4}
{"tautomer_a": "CC(O)=Nc1cccc2ccc(N)cc12", "tautomer_b": "CC(=O)Nc1cccc2ccc(N)cc12", "delta_h_a_to_b_kcal_per_mol": -8.1, "delta_g_a_to_b_kcal_per_mol": -8.8}
{"tautomer_a": "CC(O)=Nc1cccc2c1CC(=O)C=C2", "tautomer_b": "CC(=O)Nc1cccc2ccc(O)cc12", "delta_h_a_to_b_kcal_per_mol": -16.3, "delta_g_a_to_b_kcal_per_mol": -15.9}
{"tautomer_a": "CC(=O)Nc1cccc2c1CC(=O)C=C2", "tautomer_b": "CC(=O)Nc1cccc2ccc(O)cc12", "delta_h_a_to_b_kcal_per_mol": -7.6, "delta_g_a_to_b_kcal_per_mol": -7.0}
{"tautomer_a": "C=C(O)Nc1cccc2ccc(O)cc12", "tautomer_b": "CC(=O)Nc1cccc2ccc(O)cc12", "delta_h_a_to_b_kcal_per_mol": -22.4, "delta_g_a_to_b_kcal_per_mol": -22.9}
{"tautomer_a": "C=C(O)Nc1cccc2c1CC(=O)C=C2", "tautomer_b": "CC(=O)Nc1cccc2ccc(O)cc12", "delta_h_a_to_b_kcal_per_mol": -32.0, "delta_g_a_to_b_kcal_per_mol": -32.1}
{"tautomer_a": "C=C(O)Oc1ccc2cccc(NC(C)=O)c2c1", "tautomer_b": "CC(=O)Nc1cccc2ccc(OC(C)=O)cc12", "delta_h_a_to_b_kcal_per_mol": -24.7, "delta_g_a_to_b_kcal_per_mol": -25.1}
{"tautomer_a": "C=C(O)Oc1ccc2cccc(N=C(C)O)c2c1", "tautomer_b": "CC(=O)Nc1cccc2ccc(OC(C)=O)cc12", "delta_h_a_to_b_kcal_per_mol": -32.7, "delta_g_a_to_b_kcal_per_mol": -33.5}
{"tautomer_a": "C=C(O)Nc1cccc2ccc(OC(C)=O)cc12", "tautomer_b": "CC(=O)Nc1cccc2ccc(OC(C)=O)cc12", "delta_h_a_to_b_kcal_per_mol": -23.6, "delta_g_a_to_b_kcal_per_mol": -24.3}
{"tautomer_a": "C=C(O)Nc1cccc2ccc(OC(=C)O)cc12", "tautomer_b": "CC(=O)Nc1cccc2ccc(OC(C)=O)cc12", "delta_h_a_to_b_kcal_per_mol": -47.4, "delta_g_a_to_b_kcal_per_mol": -48.6}